Computed tautomeric equilibria (gas phase, 298.15 K, ±1.5 to 4 kJ/mol):

tautomer A,tautomer B,ΔH (A to B) (kJ/mol),ΔG (A to B) (kJ/mol),B at equilibrium (%)
N=C(Cl)C(O)NCCc1ccccc1,NC(Cl)C(=O)NCCc1ccccc1,-104,-104,>99
NC(Cl)C(O)=NCCc1ccccc1,NC(Cl)C(=O)NCCc1ccccc1,-70,-72,>99
NC(Cl)=C(O)NCCc1ccccc1,NC(Cl)C(=O)NCCc1ccccc1,-95,-97,>99
C=CC(O)CC1=C(NC)NC(N=O)C(C(=N)O)=C1[N+](=O)[O-],C=CC(O)Cc1c(NC)nc(NO)c(C(N)=O)c1[N+](=O)[O-],-215,-211,>99
C=CC(O)Cc1c(NC)nc(NO)c(C(=N)O)c1[N+](=O)[O-],C=CC(O)Cc1c(NC)nc(NO)c(C(N)=O)c1[N+](=O)[O-],-73,-73,>99
C=CC(O)CC1=C([N+](=O)[O-])C(=C(N)O)C(N=O)NC1=NC,C=CC(O)Cc1c(NC)nc(NO)c(C(N)=O)c1[N+](=O)[O-],-219,-220,>99
C=CC(O)CC1=C([N+](=O)[O-])C(C(=N)O)C(=NO)NC1=NC,C=CC(O)Cc1c(NC)nc(NO)c(C(N)=O)c1[N+](=O)[O-],-109,-112,>99
C=C(O)NCCCCS(C)(=O)=O,CC(=O)NCCCCS(C)(=O)=O,-112,-113,>99
CC(O)=NCCCCS(C)(=O)=O,CC(=O)NCCCCS(C)(=O)=O,-65,-64,>99
OC(O)=COCCc1ccccc1,O=C(O)COCCc1ccccc1,-100,-98,>99
N#Cc1cnc[nH]c1=N,N#Cc1cncnc1N,-58,-61,>99
N#Cc1c[nH]cnc1=N,N#Cc1cncnc1N,-83,-84,>99
O=C(F)C(O)OCF,O=C(OCF)C(O)F,-16,-15,>99
OC(F)=C(O)OCF,O=C(OCF)C(O)F,-125,-124,>99
[O-][N+](O)=C1CN(O)CCO1,O=[N+]([O-])C1CN(O)CCO1,-52,-51,>99
CC=C(O)COC(C)=O,CCC(=O)COC(C)=O,-32,-34,>99
C=C(O)OCC(=O)CC,CCC(=O)COC(C)=O,-112,-117,>99
CCC(O)=COC(C)=O,CCC(=O)COC(C)=O,-40,-40,>99
C=C(O)OCC(O)=CC,CCC(=O)COC(C)=O,-151,-153,>99